Electron affinities of radicals (calculated, gas phase, 298.15 K, ±2 kJ/mol):

radical	anion	electron affinity (kJ/mol)
[S]c1ccncc1C1CC1	[S-]c1ccncc1C1CC1	277.5